Tautomers (computed, isolated molecules, 298.15 K, from a machine-learned potential, ±1.9 kJ/mol)

tautomer A	tautomer B	ΔH (A to B) (kJ/mol)	ΔG (A to B) (kJ/mol)
CCCC#CC=C(O)O	CCCC#CCC(=O)O	-70	-70
CCCC#CC=C(O)OC	CCCC#CCC(=O)OC	-79	-79
C=C(O)CC#CCCC	CCCC#CCC(C)=O	-47	-49
CCCC#CC=C(C)O	CCCC#CCC(C)=O	-11	-13
CCCC#CC=[N+]([O-])O	CCCC#CC[N+](=O)[O-]	-28	-29
CN(C)CC#CC=C(N)O	CN(C)CC#CCC(N)=O	-68	-70
CN(C)CC#CCC(=N)O	CN(C)CC#CCC(N)=O	-49	-51
COC(O)=CC#CCBr	COC(=O)CC#CCBr	-69	-72
COC(=O)CC#CC=C(O)OC	COC(=O)CC#CCC(=O)OC	-63	-64
COC(O)=CC#CC=C(O)OC	COC(=O)CC#CCC(=O)OC	-145	-147
COC(O)=CC#CCC(F)(F)F	COC(=O)CC#CCC(F)(F)F	-71	-75